Geometry and vibrations of C[C@H]1CCN(CO)C(=O)C1, C7H13NO2 (calculated, isolated molecules, Å, at the energy minimum)

23
C[C@H]1CCN(CO)C(=O)C1
C 1.3469 -1.1507 2.3571
C 0.4133 -0.5758 1.3048
C 0.7440 0.8709 0.9750
C -0.2554 1.4369 -0.0126
N -0.4172 0.5755 -1.1804
C -1.2205 1.0821 -2.2766
O -2.5745 0.7273 -2.1727
C -0.2979 -0.7829 -1.1342
O -0.7726 -1.4846 -2.0203
C 0.4773 -1.3834 0.0146
H 1.2735 -0.5968 3.2928
H 1.1139 -2.1952 2.5616
H 2.3820 -1.0991 2.0146
H -0.6134 -0.6122 1.6848
H 0.7358 1.4867 1.8757
H 1.7518 0.9198 0.5526
H 0.0726 2.4145 -0.3658
H -1.2263 1.5725 0.4749
H -1.1726 2.1674 -2.2536
H -0.7924 0.7093 -3.2055
H -2.5968 -0.2243 -2.3226
H 0.1089 -2.3988 0.1478
H 1.5194 -1.4591 -0.3119

Frequencies (harmonic, cm-1): 67, 83, 134, 169, 230, 245, 274, 346, 361, 408, 462, 502, 529, 561, 661, 688, 758, 829, 892, 927, 969, 982, 991, 1054, 1069, 1089, 1136, 1145, 1186, 1191, 1210, 1278, 1291, 1304, 1318, 1345, 1381, 1386, 1410, 1411, 1417, 1442, 1468, 1486, 1493, 1506, 1506, 1509, 1536, 1709, 3010, 3011, 3028, 3030, 3034, 3074, 3079, 3087, 3104, 3114, 3115, 3139, 3780
Zero-point energy: 127.2 kcal/mol
Entropy at 298.15 K (vibrations below 60 cm^-1 counted as 60): 406.7 J/(mol K)
Rotational constants (GHz): 2.602, 0.908, 0.738